Computed bond lengths and angles of CCCNCF (isolated molecules, atoms numbered as in the SMILES, hydrogens last)

{"bond": "C1-C2", "length_angstrom": 1.521}
{"bond": "C2-C3", "length_angstrom": 1.517}
{"bond": "C3-N4", "length_angstrom": 1.458}
{"bond": "N4-C5", "length_angstrom": 1.403}
{"bond": "C5-F6", "length_angstrom": 1.413}
{"bond": "C1-H7", "length_angstrom": 1.088}
{"bond": "C1-H8", "length_angstrom": 1.090}
{"bond": "C1-H9", "length_angstrom": 1.090}
{"bond": "C2-H10", "length_angstrom": 1.093}
{"bond": "C2-H11", "length_angstrom": 1.091}
{"bond": "C3-H12", "length_angstrom": 1.095}
{"bond": "C3-H13", "length_angstrom": 1.093}
{"bond": "N4-H14", "length_angstrom": 1.011}
{"bond": "C5-H15", "length_angstrom": 1.088}
{"bond": "C5-H16", "length_angstrom": 1.086}

{"angle": "C1-C2-C3", "value_degrees": 111.9}
{"angle": "C2-C3-N4", "value_degrees": 110.8}
{"angle": "C3-N4-C5", "value_degrees": 115.7}
{"angle": "N4-C5-F6", "value_degrees": 113.3}